## Computed reaction thermochemistry (gas phase, 298.15 K, ±0.5 kcal/mol)

reaction	type	ΔH (kcal/mol)	ΔG (kcal/mol)
C=CCCC=NO + [H][H] ⇌ CCCCC=NO	hydrogenation of the C=C bond	-30.4	-21.7
C=CCCC=NO + Br ⇌ ON=CCCCCBr	addition of hydrogen bromide to the C=C bond	-17.2	-6.1
C=CCCC=NO + C ⇌ C=CCCC + C=NO	exchange of groups with methane	6.7	5.2
C=CCCC=NO + [H][H] ⇌ C=CCCCNO	hydrogenation of the C=N bond	-14.1	-5.0
C=CCCC=NO + O ⇌ OCCCCC=NO	addition of water to the C=C bond	-8.6	2.4
C=CCCC=NO + O ⇌ CC(O)CCC=NO	addition of water to the C=C bond	-13.0	-1.2
C=CCCC=NO + C ⇌ C=CC + CCC=NO	exchange of groups with methane	2.2	0.5
C=CCCC=NO + BrBr ⇌ ON=CCCC(Br)CBr	addition of bromine to the C=C bond	-30.3	-18.1
C#CC1C=CC=C1 + Br ⇌ C#CC1C=CC(Br)C1	addition of hydrogen bromide to the C=C bond	-15.4	-4.8
C#CC1C=CC=C1 + Cl ⇌ C#CC1C=CCC1Cl	addition of hydrogen chloride to the C=C bond	-11.8	-1.1
C#CC1C=CC=C1 + Br ⇌ C#CC1C=CCC1Br	addition of hydrogen bromide to the C=C bond	-13.6	-3.0
C#CC1C=CC=C1 + [H][H] ⇌ C#CC1C=CCC1	hydrogenation of the C=C bond	-26.2	-17.5
C#CC1C=CC=C1 + BrBr ⇌ C#CC1C=CC(Br)C1Br	addition of bromine to the C=C bond	-25.0	-13.8
C#CC1C=CC=C1 + ClCl ⇌ C#CC1(Cl)C=CC=C1 + Cl	chlorination of a saturated carbon	-25.0	-24.5
C#CC1C=CC=C1 + O ⇌ C#CC1C=CCC1O	addition of water to the C=C bond	-8.4	3.1
C#CC1C=CC=C1 + [H][H] ⇌ C=CC1C=CC=C1	hydrogenation of the C#C bond to C=C	-42.1	-33.2
COCCC(=O)N=[N+]=[N-] + ClCl ⇌ COC(Cl)CC(=O)N=[N+]=[N-] + Cl	chlorination of a saturated carbon	-33.8	-33.1
COCCC(=O)N=[N+]=[N-] + ClCl ⇌ [N-]=[N+]=NC(=O)CCOCCl + Cl	chlorination of a saturated carbon	-31.8	-31.3
COCCC(=O)N=[N+]=[N-] + [H][H] ⇌ COCCC(N)=O + N#N	reduction of the azide with hydrogen	-84.5	-86.2
COCCC(=O)N=[N+]=[N-] + C#C ⇌ COCCC(=O)n1ccnn1	addition of acetylene to the azide	-60.2	-47.4
COCCC(=O)N=[N+]=[N-] + C ⇌ CC(=O)N=[N+]=[N-] + CCOC	exchange of groups with methane	2.0	-0.5
COCCC(=O)N=[N+]=[N-] ⇌ COCCN=C=O + N#N	rearrangement of the acyl azide to the isocyanate	-54.8	-65.7
COCCC(=O)N=[N+]=[N-] + C ⇌ CCC(=O)N=[N+]=[N-] + COC	exchange of groups with methane	4.9	3.1